Acidities, computed (gas phase, 298.15 K, ±0.019 eV)

NCCCC1CCC1:

ion formed      atom  deprotonation enthalpy (eV)
[NH-]CCCC1CCC1  N     17.166

NCCCC1CO1:

ion formed     atom  deprotonation enthalpy (eV)
[NH-]CCCC1CO1  N     17.029

NCCCCCO:

ion formed  atom  deprotonation enthalpy (eV)
NCCCCC[O-]  O     16.285

NCCCCCl:

ion formed   atom  deprotonation enthalpy (eV)
[NH-]CCCCCl  N     16.845

NCCCCN:

ion formed  atom  deprotonation enthalpy (eV)
[NH-]CCCCN  N     16.831

NCCCCc1ccccc1:

ion formed         atom  deprotonation enthalpy (eV)
[NH-]CCCCc1ccccc1  N     16.986

NCCCF:

ion formed  atom  deprotonation enthalpy (eV)
[NH-]CCCF   N     16.955

NCCCN:

ion formed  atom  deprotonation enthalpy (eV)
[NH-]CCCN   N     16.917

NCCCO:

ion formed  atom  deprotonation enthalpy (eV)
NCCC[O-]    O     16.163
[NH-]CCCO   N     16.744

NCCC[N+](=O)[O-]:

ion formed            atom  deprotonation enthalpy (eV)
NCC[CH-][N+](=O)[O-]  C     15.292
[NH-]CCC[N+](=O)[O-]  N     16.638

NCCCc1ccc([N+](=O)[O-])cc1:

ion formed                      atom  deprotonation enthalpy (eV)
[NH-]CCCc1ccc([N+](=O)[O-])cc1  N     16.562

NCCCc1ccccc1:

ion formed        atom  deprotonation enthalpy (eV)
[NH-]CCCc1ccccc1  N     16.957